**Computed proton affinities of COCN(C)C(=O)CC=O (gas phase, 298.15 K, from a machine-learned potential, ±0.5 kcal/mol)**

ion formed	atom	proton affinity (kcal/mol)
COCN(C)C(=[OH+])CC=O	O	219.2